**Vibrations of CS(=O)(=O)c1nnc([C@@H](O)c2cncnc2C#N)[nH]1, C9H8N6O3S (calculated, gas phase, harmonic)**

Frequencies (harmonic, cm-1): 18, 29, 55, 58, 107, 111, 130, 134, 197, 198, 216, 244, 255, 278, 322, 354, 364, 385, 415, 428, 455, 490, 501, 534, 577, 594, 608, 653, 682, 708, 731, 777, 788, 793, 838, 866, 959, 976, 983, 1019, 1022, 1043, 1096, 1111, 1138, 1163, 1180, 1199, 1203, 1262, 1283, 1314, 1357, 1360, 1395, 1404, 1426, 1441, 1455, 1461, 1468, 1483, 1496, 1565, 1592, 1611, 2281, 3035, 3062, 3170, 3183, 3208, 3213, 3561, 3712
Zero-point energy: 489.2 kJ/mol
Entropy at 298.15 K (vibrations below 60 cm^-1 counted as 60): 552.4 J/(mol K)
Rotational constants (GHz): 0.677, 0.207, 0.187